Calculated conformers of NC[C@@H]1CC[C@@H]([N+](=O)[O-])[C@@H](c2ccccc2)C1 (gas phase, atoms numbered as in the SMILES, hydrogens last, from a machine-learned potential, ±0.004 eV):

conformer: shape | energy above the lowest (eV)
1: H18-N1-C2-C3 178°; N1-C2-C3-C4 -58°; C5-C6-N7-O8 72°; C6-C10-C11-C12 93°; C2 on C3 axial; N7 on C6 axial; C11 on C10 equatorial | 0.000
2: H18-N1-C2-C3 74°; N1-C2-C3-C4 -63°; C5-C6-N7-O8 -166°; C6-C10-C11-C12 -99°; C2 on C3 equatorial; N7 on C6 equatorial; C11 on C10 axial | 0.016
3: H18-N1-C2-C3 68°; N1-C2-C3-C4 -176°; C5-C6-N7-O8 15°; C6-C10-C11-C12 78°; C2 on C3 equatorial; N7 on C6 equatorial; C11 on C10 axial | 0.018
4: H18-N1-C2-C3 169°; N1-C2-C3-C4 -173°; C5-C6-N7-O8 -165°; C6-C10-C11-C12 84°; C2 on C3 equatorial; N7 on C6 equatorial; C11 on C10 axial | 0.020
5: H18-N1-C2-C3 -73°; N1-C2-C3-C4 -175°; C5-C6-N7-O8 -110°; C6-C10-C11-C12 -85°; C2 on C3 axial; N7 on C6 axial; C11 on C10 equatorial | 0.030